# Deprotonation enthalpies of OCCCCCC(F)(F)F, calculated (isolated molecules, 298.15 K, ±0.5 kcal/mol)

ion formed	atom	deprotonation enthalpy (kcal/mol)
[O-]CCCCCC(F)(F)F	O	368.8